Enthalpies of isomers, computed (gas phase, 298.15 K, from a machine-learned potential, ±0.3 kcal/mol)

C9H8BF3O2:

isomer: ΔH relative to the lowest isomer listed (kcal/mol)
- OB(O)c1cccc(/C=C/C(F)(F)F)c1: 0.0
- OB(O)c1cccc(/C=C\C(F)(F)F)c1: 3.7

C12H18N4O3:

- O=C(O[C@@H]1CCc2nonc2NC1)[C@@H]1CCCNC1: 0.0
- O=C(O[C@@H]1CCc2nonc2NC1)[C@H]1CCCNC1: 0.7

C16H20N2OS2:

- C[C@@H](c1cncc2occc12)[C@@H]1NCC[C@@H]2SCC[C@H]2S1: 0.0
- C[C@@H](c1cncc2occc12)[C@@H]1NCC[C@@H]2SCC[C@@H]2S1: 2.0
- C[C@@H](c1cncc2occc12)[C@H]1NCC[C@@H]2SCC[C@@H]2S1: 2.5
- C[C@@H](c1cncc2occc12)[C@@H]1NCC[C@H]2SCC[C@H]2S1: 3.1